Heats of reaction (computed, isolated molecules, 298.15 K, from a machine-learned potential, ±3 kJ/mol):

reaction: type | heat of reaction (kJ/mol) | ΔG (kJ/mol)
COC(=O)C(Br)CCN + water (O) ⇌ methanol (CO) + NCCC(Br)C(=O)O: hydrolysis of the C(=O)-O bond | 21 | 20
COC(=O)C(Br)CCN + ammonia (N) ⇌ COC(=O)C(N)CCN + hydrogen bromide (Br): exchange of bromine for amino | 10 | 14
COC(=O)C(Br)CCN + chlorine (ClCl) ⇌ COC(=O)C(Cl)(Br)CCN + hydrogen chloride (Cl): chlorination of a saturated carbon | -98 | -91
COC(=O)C(Br)CCN + methane (C) ⇌ ethylamine (CCN) + COC(=O)C(C)Br: exchange of groups with methane | 15 | 6
COC(=O)C(Br)CCN + methane (C) ⇌ CC(Br)CCN + methyl formate (COC=O): exchange of groups with methane | 22 | 14
COC(=O)C(Br)CCN ⇌ COC(=O)C=CCN + hydrogen bromide (Br): loss of hydrogen bromide | 55 | 10
COC(=O)C(Br)CCN + hydrogen chloride (Cl) ⇌ COC(=O)C(Cl)CCN + hydrogen bromide (Br): exchange of bromine for chlorine | 11 | 11
COC(=O)C(Br)CCN + chlorine (ClCl) ⇌ NCCC(Br)C(=O)OCCl + hydrogen chloride (Cl): chlorination of a saturated carbon | -112 | -109
CC#CC=CC=NOC(C)=O + chlorine (ClCl) ⇌ CC#CC=CC=NOC(=O)CCl + hydrogen chloride (Cl): chlorination of a saturated carbon | -93 | -91
CC#CC=CC=NOC(C)=O + hydrogen chloride (Cl) ⇌ CC#CCC(Cl)C=NOC(C)=O: addition of hydrogen chloride to the C=C bond | -28 | 16
CC#CC=CC=NOC(C)=O + hydrogen ([H][H]) ⇌ CC#CCCC=NOC(C)=O: hydrogenation of the C=C bond | -95 | -59
CC#CC=CC=NOC(C)=O + water (O) ⇌ CC#CC(O)CC=NOC(C)=O: addition of water to the C=C bond | -10 | 36
CC#CC=CC=NOC(C)=O + methane (C) ⇌ C=CC#CC + CC=NOC(C)=O: exchange of groups with methane | 34 | 23
CC#CC=CC=NOC(C)=O + bromine (BrBr) ⇌ CC#CC(Br)C(Br)C=NOC(C)=O: addition of bromine to the C=C bond | -72 | -23
CC#CC=CC=NOC(C)=O + hydrogen bromide (Br) ⇌ CC#CC(Br)CC=NOC(C)=O: addition of hydrogen bromide to the C=C bond | -32 | 12
CC#CC=CC=NOC(C)=O + hydrogen ([H][H]) ⇌ CC=CC=CC=NOC(C)=O: hydrogenation of the C#C bond to C=C | -172 | -135
NC1CC(Cc2ccccc2)CCC1=O + hydrogen ([H][H]) ⇌ NC1CC(Cc2ccccc2)CCC1O: hydrogenation of the C=O bond | -71 | -30
NC1CC(Cc2ccccc2)CCC1=O + hydrogen cyanide (C#N) ⇌ N#CC1(O)CCC(Cc2ccccc2)CC1N: addition of hydrogen cyanide to the carbonyl group | -69 | -16
NC1CC(Cc2ccccc2)CCC1=O + hydroxylamine (NO) ⇌ NC1CC(Cc2ccccc2)CCC1=NO + water (O): oxime formation | -43 | -35
NC1CC(Cc2ccccc2)CCC1=O + methane (C) ⇌ CC1CCC(=O)C(N)C1 + toluene (Cc1ccccc1): exchange of groups with methane | 13 | 1
NC1CC(Cc2ccccc2)CCC1=O + chlorine (ClCl) ⇌ NC1CC(Cc2cccc(Cl)c2)CCC1=O + hydrogen chloride (Cl): chlorination of the aromatic ring | -124 | -120
NC1CC(Cc2ccccc2)CCC1=O + nitric acid (O[N+](=O)[O-]) ⇌ NC1CC(Cc2ccccc2[N+](=O)[O-])CCC1=O + water (O): nitration of the aromatic ring with nitric acid | -118 | -109
NC1CC(Cc2ccccc2)CCC1=O + methylamine (CN) ⇌ CN=C1CCC(Cc2ccccc2)CC1N + water (O): imine formation with methylamine | -1 | 4
NC1CC(Cc2ccccc2)CCC1=O + nitric acid (O[N+](=O)[O-]) ⇌ NC1CC(Cc2cccc([N+](=O)[O-])c2)CCC1=O + water (O): nitration of the aromatic ring with nitric acid | -120 | -111
CC(=O)CC(F)(F)F + hydroxylamine (NO) ⇌ CC(CC(F)(F)F)=NO + water (O): oxime formation | -52 | -46
CC(=O)CC(F)(F)F + methane (C) ⇌ ethane (CC) + O=CCC(F)(F)F: exchange of groups with methane | 42 | 37
CC(=O)CC(F)(F)F + hydrogen cyanide (C#N) ⇌ CC(O)(C#N)CC(F)(F)F: addition of hydrogen cyanide to the carbonyl group | -41 | 9
CC(=O)CC(F)(F)F + chlorine (ClCl) ⇌ O=C(CCl)CC(F)(F)F + hydrogen chloride (Cl): chlorination of a saturated carbon | -100 | -97
CC(=O)CC(F)(F)F + hydrogen ([H][H]) ⇌ CC(O)CC(F)(F)F: hydrogenation of the C=O bond | -71 | -33
CC(=O)CC(F)(F)F + chlorine (ClCl) ⇌ CC(=O)C(Cl)C(F)(F)F + hydrogen chloride (Cl): chlorination of a saturated carbon | -95 | -93
CC(=O)CC(F)(F)F + methane (C) ⇌ 2-butanone (CCC(C)=O) + fluoroform (FC(F)F): exchange of groups with methane | 24 | 14
CC(=O)CC(F)(F)F + methylamine (CN) ⇌ CN=C(C)CC(F)(F)F + water (O): imine formation with methylamine | -8 | -4
CC(=O)Nc1cccc(OCC(C)(C)C)c1 + nitric acid (O[N+](=O)[O-]) ⇌ CC(=O)Nc1ccc([N+](=O)[O-])c(OCC(C)(C)C)c1 + water (O): nitration of the aromatic ring with nitric acid | -111 | -105
CC(=O)Nc1cccc(OCC(C)(C)C)c1 + water (O) ⇌ acetic acid (CC(=O)O) + CC(C)(C)COc1cccc(N)c1: hydrolysis of the C(=O)-N bond | 8 | 2
CC(=O)Nc1cccc(OCC(C)(C)C)c1 + chlorine (ClCl) ⇌ CC(=O)Nc1cccc(OCC(C)(C)CCl)c1 + hydrogen chloride (Cl): chlorination of a saturated carbon | -116 | -112
CC(=O)Nc1cccc(OCC(C)(C)C)c1 + chlorine (ClCl) ⇌ CC(=O)Nc1cc(OCC(C)(C)C)ccc1Cl + hydrogen chloride (Cl): chlorination of the aromatic ring | -127 | -124
CC(=O)Nc1cccc(OCC(C)(C)C)c1 + chlorine (ClCl) ⇌ CC(=O)Nc1cccc(OC(Cl)C(C)(C)C)c1 + hydrogen chloride (Cl): chlorination of a saturated carbon | -131 | -127
CC(=O)Nc1cccc(OCC(C)(C)C)c1 + nitric acid (O[N+](=O)[O-]) ⇌ CC(=O)Nc1cccc(OCC(C)(C)C)c1[N+](=O)[O-] + water (O): nitration of the aromatic ring with nitric acid | -108 | -99
CC(=O)Nc1cccc(OCC(C)(C)C)c1 + methane (C) ⇌ neopentane (CC(C)(C)C) + COc1cccc(NC(C)=O)c1: exchange of groups with methane | 24 | 20
CC(=O)C1CCC(C(C)(C)C)CC1 + methanol (CO) ⇌ COC(C)(O)C1CCC(C(C)(C)C)CC1: addition of methanol to the carbonyl group | -34 | 24
CC(=O)C1CCC(C(C)(C)C)CC1 + hydroxylamine (NO) ⇌ CC(=NO)C1CCC(C(C)(C)C)CC1 + water (O): oxime formation | -44 | -34
CC(=O)C1CCC(C(C)(C)C)CC1 + methylamine (CN) ⇌ CN=C(C)C1CCC(C(C)(C)C)CC1 + water (O): imine formation with methylamine | -1 | 5
CC(=O)C1CCC(C(C)(C)C)CC1 + water (O) ⇌ CC(C)(C)C1CCC(C(C)(O)O)CC1: hydration of the carbonyl group | -22 | 30
CC(=O)C1CCC(C(C)(C)C)CC1 + hydrogen ([H][H]) ⇌ CC(O)C1CCC(C(C)(C)C)CC1: hydrogenation of the C=O bond | -57 | -18
CC(=O)C1CCC(C(C)(C)C)CC1 + methane (C) ⇌ ethane (CC) + CC(C)(C)C1CCC(C=O)CC1: exchange of groups with methane | 39 | 36
CC(=O)C1CCC(C(C)(C)C)CC1 + hydrogen cyanide (C#N) ⇌ CC(C)(C)C1CCC(C(C)(O)C#N)CC1: addition of hydrogen cyanide to the carbonyl group | -48 | 3
C=CCNC(=O)C(N)NC(C)=O + chlorine (ClCl) ⇌ C=CCNC(=O)C(N)NC(=O)CCl + hydrogen chloride (Cl): chlorination of a saturated carbon | -109 | -104
C=CCNC(=O)C(N)NC(C)=O + hydrogen chloride (Cl) ⇌ CC(=O)NC(N)C(=O)NCCCCl: addition of hydrogen chloride to the C=C bond | -66 | -18
C=CCNC(=O)C(N)NC(C)=O + hydrogen bromide (Br) ⇌ CC(=O)NC(N)C(=O)NCCCBr: addition of hydrogen bromide to the C=C bond | -71 | -24
C=CCNC(=O)C(N)NC(C)=O + water (O) ⇌ C=CCN + CC(=O)NC(N)C(=O)O: hydrolysis of the C(=O)-N bond | 40 | 37
C=CCNC(=O)C(N)NC(C)=O + hydrogen chloride (Cl) ⇌ CC(=O)NC(N)C(=O)NCC(C)Cl: addition of hydrogen chloride to the C=C bond | -69 | -21
C=CCNC(=O)C(N)NC(C)=O + chlorine (ClCl) ⇌ C=CCNC(=O)C(N)(Cl)NC(C)=O + hydrogen chloride (Cl): chlorination of a saturated carbon | -117 | -114
C=CCNC(=O)C(N)NC(C)=O + hydrogen ([H][H]) ⇌ CCCNC(=O)C(N)NC(C)=O: hydrogenation of the C=C bond | -130 | -94
C=CCNC(=O)C(N)NC(C)=O + water (O) ⇌ C=CCNC(=O)C(N)N + acetic acid (CC(=O)O): hydrolysis of the C(=O)-N bond | 30 | 23
COC(=O)c1ccon1 + nitric acid (O[N+](=O)[O-]) ⇌ COC(=O)c1cc([N+](=O)[O-])on1 + water (O): nitration of the aromatic ring with nitric acid | -82 | -77
COC(=O)c1ccon1 + water (O) ⇌ methanol (CO) + O=C(O)c1ccon1: hydrolysis of the C(=O)-O bond | 21 | 17
COC(=O)c1ccon1 + chlorine (ClCl) ⇌ O=C(OCCl)c1ccon1 + hydrogen chloride (Cl): chlorination of a saturated carbon | -115 | -112
COC(=O)c1ccon1 + nitric acid (O[N+](=O)[O-]) ⇌ COC(=O)c1nocc1[N+](=O)[O-] + water (O): nitration of the aromatic ring with nitric acid | -79 | -73
COC(=O)c1ccon1 + chlorine (ClCl) ⇌ COC(=O)c1nocc1Cl + hydrogen chloride (Cl): chlorination of the aromatic ring | -91 | -89
COC(=O)c1ccon1 + chlorine (ClCl) ⇌ COC(=O)c1cc(Cl)on1 + hydrogen chloride (Cl): chlorination of the aromatic ring | -107 | -104